Computed conformers (isolated molecules, atoms numbered as in the SMILES, hydrogens last, machine-learned potential, ±0.1 kcal/mol)

CC(=O)N/C=C\C=C\CC(=O)O:

conformer	shape	energy above the lowest (kcal/mol)
1	C1-C2-N4-C5 175°; C2-N4-C5-C6 -177°; C5-C6-C7-C8 -49°; C7-C8-C9-C10 -110°; C8-C9-C10-O11 4°	0.00
2	C1-C2-N4-C5 179°; C2-N4-C5-C6 -180°; C5-C6-C7-C8 -179°; C7-C8-C9-C10 -128°; C8-C9-C10-O11 -11°	1.57
3	C1-C2-N4-C5 -179°; C2-N4-C5-C6 179°; C5-C6-C7-C8 177°; C7-C8-C9-C10 111°; C8-C9-C10-O11 -116°	1.68
4	C1-C2-N4-C5 -177°; C2-N4-C5-C6 -179°; C5-C6-C7-C8 -178°; C7-C8-C9-C10 -116°; C8-C9-C10-O11 -83°	2.02
5	C1-C2-N4-C5 -179°; C2-N4-C5-C6 -180°; C5-C6-C7-C8 178°; C7-C8-C9-C10 117°; C8-C9-C10-O11 70°	2.02

CC(C)(C)CC(=S)OCCC(=O)O:

conformer	shape	energy above the lowest (kcal/mol)
1	C1-C2-C5-C6 71°; C2-C5-C6-S7 -89°; C5-C6-O8-C9 -178°; C6-O8-C9-C10 84°; O8-C9-C10-C11 67°	0.00
2	C1-C2-C5-C6 -63°; C2-C5-C6-S7 94°; C5-C6-O8-C9 178°; C6-O8-C9-C10 86°; O8-C9-C10-C11 70°	0.70
3	C1-C2-C5-C6 -68°; C2-C5-C6-S7 90°; C5-C6-O8-C9 178°; C6-O8-C9-C10 -180°; O8-C9-C10-C11 -60°	0.70
4	C1-C2-C5-C6 -62°; C2-C5-C6-S7 94°; C5-C6-O8-C9 177°; C6-O8-C9-C10 85°; O8-C9-C10-C11 176°	0.79
5	C1-C2-C5-C6 -178°; C2-C5-C6-S7 -90°; C5-C6-O8-C9 178°; C6-O8-C9-C10 85°; O8-C9-C10-C11 61°	0.79

COC[P@@](C)Cc1nc2c(s1)[C@@H](N(C)[C@@H]1CCCCNC1)S2:

conformer	shape	energy above the lowest (kcal/mol)
1	C1-O2-C3-P4 -179°; O2-C3-P4-C5 -165°; C3-P4-C6-C7 -50°; P4-C6-C7-N8 -84°; C10-C12-N13-C14 40°	0.00
2	C1-O2-C3-P4 180°; O2-C3-P4-C5 -50°; C3-P4-C6-C7 -174°; P4-C6-C7-N8 93°; C10-C12-N13-C14 41°	0.33
3	C1-O2-C3-P4 -77°; O2-C3-P4-C5 -173°; C3-P4-C6-C7 -172°; P4-C6-C7-N8 -73°; C10-C12-N13-C14 42°	3.85
4	C1-O2-C3-P4 -179°; O2-C3-P4-C5 -172°; C3-P4-C6-C7 -177°; P4-C6-C7-N8 83°; C10-C12-N13-C14 41°	5.30